## Geometry and vibrations of C=C(C)[C@@H]1C(=O)OC[C@@H]1C(C)=O, C9H12O3, calculated (gas phase, Å, at the energy minimum)

Vibrational wavenumbers, cm⁻¹: 47, 70, 95, 101, 131, 155, 167, 197, 237, 284, 322, 392, 430, 464, 522, 563, 602, 668, 682, 707, 742, 818, 874, 912, 926, 953, 975, 996, 1030, 1039, 1080, 1080, 1094, 1133, 1193, 1205, 1229, 1260, 1270, 1310, 1334, 1367, 1398, 1415, 1424, 1456, 1470, 1486, 1496, 1504, 1541, 1700, 1771, 1847, 3035, 3044, 3053, 3095, 3103, 3108, 3117, 3134, 3144, 3152, 3168, 3235
Zero-point energy: 123.7 kcal/mol
Entropy at 298.15 K (vibrations below 60 cm^-1 counted as 60): 457.2 J/(mol K)
Rotational constants (GHz): 1.294, 0.853, 0.676

24
C=C(C)[C@@H]1C(=O)OC[C@@H]1C(C)=O
C -0.21 2.40 0.42
C -0.36 1.11 0.73
C 0.05 0.55 2.06
C -1.00 0.17 -0.28
C -2.14 -0.60 0.37
O -3.21 -0.17 0.70
O -1.79 -1.89 0.57
C -0.44 -2.13 0.14
C -0.09 -0.97 -0.79
C 1.38 -0.63 -0.83
C 1.81 0.30 -1.94
O 2.17 -1.09 -0.03
H 0.23 3.09 1.12
H -0.54 2.79 -0.54
H 0.83 -0.20 1.95
H -0.80 0.07 2.56
H 0.42 1.34 2.70
H -1.41 0.76 -1.09
H 0.21 -2.16 1.00
H -0.43 -3.10 -0.36
H -0.41 -1.21 -1.81
H 1.66 -0.19 -2.90
H 1.20 1.20 -1.92
H 2.86 0.56 -1.82